Distorted molecules, calculated positions (Å) and forces (eV/Å, ±0.009). Atoms in the order of the SMILES, hydrogens last

CS(=O)(=O)/C=C/C=C/C=C\[C@H]1CO1

Energy above the relaxed shape: 1.959 eV

atom x y z Fx Fy Fz
C1 -3.838 1.813 -2.693 -0.726 7.723 -4.587
S2 -3.779 0.719 -1.574 0.322 -7.560 9.367
O3 -4.727 -0.376 -1.866 0.945 2.070 -0.137
O4 -3.821 1.251 -0.121 0.146 -0.650 -5.014
C5 -2.150 -0.117 -1.724 -0.585 1.411 0.029
C6 -1.242 0.087 -0.750 1.411 -1.772 -2.222
C7 0.103 -0.527 -0.813 -1.516 0.303 0.356
C8 1.026 -0.443 0.164 -0.747 0.584 0.467
C9 2.330 -1.093 0.086 0.056 1.752 3.667
C10 3.245 -1.037 1.124 -1.454 0.192 -1.618
C11 3.035 -0.311 2.390 2.972 -1.586 1.613
C12 3.702 -0.824 3.680 -0.377 1.423 -3.240
O13 4.225 0.317 2.959 -0.523 -0.720 -0.016
H14 -3.717 1.452 -3.726 -0.105 -0.231 0.589
H15 -3.073 2.666 -2.535 -1.017 -1.521 -0.042
H16 -4.856 2.360 -2.617 1.433 -1.066 -0.122
H17 -1.982 -0.692 -2.640 -0.159 0.137 0.431
H18 -1.460 0.698 0.041 -0.734 1.452 1.936
H19 0.200 -1.136 -1.675 0.692 -0.537 -0.714
H20 0.666 0.168 1.042 0.993 -0.787 -0.825
H21 2.571 -1.576 -0.794 0.454 -1.028 -1.620
H22 4.192 -1.520 0.938 0.204 0.033 0.404
H23 2.195 0.244 2.605 -1.833 1.116 -0.186
H24 4.260 -1.706 3.532 0.658 -0.847 0.305
H25 3.261 -0.587 4.598 -0.511 0.111 1.180

Bond to hydrogen, length, relaxed length, force on H away from its neighbour:
C1–H14 1.101 1.086 -0.488
C1–H15 1.157 1.087 -1.800
C1–H16 1.158 1.087 -1.771
C5–H17 1.094 1.083 -0.457
C6–H18 1.023 1.085 2.521
C7–H19 1.060 1.084 0.953
C8–H20 1.129 1.083 -1.385
C9–H21 1.032 1.084 1.968
C10–H22 1.079 1.085 0.095
C11–H23 1.029 1.082 2.058
C12–H24 1.054 1.083 1.014
C12–H25 1.046 1.082 1.277

CNC(=O)COS(=O)(=O)O

Energy above the relaxed shape: 0.219 eV

atom x y z Fx Fy Fz
C1 -0.662 1.810 -2.139 1.291 1.027 -0.819
N2 -1.092 0.983 -1.078 0.043 -1.439 1.150
C3 -0.235 0.167 -0.430 0.978 0.148 0.812
O4 0.978 0.083 -0.699 -1.383 0.305 -0.376
C5 -0.795 -0.559 0.810 -2.253 1.234 -1.108
O6 -0.113 -1.716 1.100 1.336 -0.805 0.764
S7 1.269 -1.553 1.960 0.319 -0.265 -1.305
O8 1.179 -0.300 2.607 -0.024 0.243 0.472
O9 1.461 -2.771 2.637 -0.146 0.050 0.165
O10 2.350 -1.481 0.826 -0.642 -0.347 0.710
H11 -1.472 2.496 -2.376 0.275 0.097 -0.096
H12 -0.369 1.244 -3.033 -0.302 0.012 0.210
H13 0.268 2.347 -1.826 -0.898 -0.160 -0.249
H14 -2.059 0.974 -0.794 0.201 -0.023 -0.095
H15 -1.849 -0.867 0.552 0.951 0.176 0.417
H16 -0.854 0.160 1.653 0.248 -0.482 -0.441
H17 1.976 -0.853 0.157 0.006 0.229 -0.211

Bond to hydrogen, length, relaxed length, force on H away from its neighbour:
C1–H11 1.088 1.086 -0.123
C1–H12 1.098 1.088 -0.258
C1–H13 1.119 1.087 -0.893
N2–H14 1.008 1.003 -0.219
C5–H15 1.128 1.088 -1.032
C5–H16 1.110 1.089 -0.661
O10–H17 0.991 0.997 0.285

C[Si](C)(C)[C@@H]1C=C[C@@H](S)C=C1

Energy above the relaxed shape: 7.389 eV

atom x y z Fx Fy Fz
C1 0.417 0.059 -2.102 2.476 -0.937 -1.469
Si2 1.174 0.595 -0.628 1.373 5.656 3.896
C3 3.015 0.402 -0.334 -11.782 -8.933 13.604
C4 1.211 2.592 -0.379 -4.676 -2.930 -10.143
C5 0.110 0.214 0.875 -2.051 -1.566 0.763
C6 0.090 -1.254 1.082 0.912 -3.319 -0.903
C7 -0.893 -2.131 0.711 -0.434 3.957 0.117
C8 -2.299 -1.554 0.324 3.509 -0.592 0.602
S9 -3.438 -2.435 1.313 -1.045 0.551 2.678
C10 -2.270 -0.035 0.519 -20.452 -14.081 -5.798
C11 -1.410 0.636 0.767 19.013 12.209 3.849
H12 1.043 0.373 -2.932 0.311 -0.192 -0.225
H13 -0.504 0.424 -2.332 -2.811 0.562 -0.140
H14 0.521 -1.000 -1.985 -0.598 -0.961 -0.581
H15 3.048 -0.891 -0.248 0.054 2.701 -0.693
H16 3.624 0.544 -0.912 11.723 3.473 -10.984
H17 3.315 0.406 0.802 -0.518 1.102 -2.187
H18 1.433 2.981 0.461 1.980 2.739 5.782
H19 0.150 3.014 -0.770 1.646 -0.888 1.501
H20 1.703 2.972 -1.337 0.501 -0.157 1.678
H21 0.491 0.578 1.820 0.437 0.852 -0.034
H22 1.069 -1.774 1.323 -1.039 0.842 0.057
H23 -0.836 -3.167 0.784 0.364 -1.515 0.166
H24 -2.472 -1.996 -0.651 -0.398 0.830 -0.630
H25 -3.055 -1.825 2.557 -0.533 -0.942 -1.682
H26 -3.373 0.349 0.394 2.076 -0.402 0.296
H27 -1.560 1.661 0.770 -0.039 1.940 0.479

Bond to hydrogen, length, relaxed length, force on H away from its neighbour:
C1–H12 1.086 1.092 0.296
C1–H13 1.017 1.091 2.779
C1–H14 1.071 1.090 0.829
C3–H15 1.296 1.091 -2.739
C3–H16 0.852 1.091 16.419
C3–H17 1.175 1.091 -2.243
C4–H18 0.952 1.092 6.683
C4–H19 1.207 1.090 -2.244
C4–H20 1.142 1.090 -1.244
C5–H21 1.082 1.097 0.411
C6–H22 1.134 1.084 -1.270
C7–H23 1.040 1.083 1.541
C8–H24 1.084 1.095 0.292
S9–H25 1.437 1.339 -1.997
C10–H26 1.175 1.081 -2.112
C11–H27 1.036 1.083 1.927

C/C(=C\c1ccc(F)cc1)CC#N

Energy above the relaxed shape: 0.261 eV

atom x y z Fx Fy Fz
C1 0.157 -2.217 0.117 1.063 -1.692 -0.638
C2 -0.446 -1.271 1.037 -0.633 2.839 0.283
C3 -0.495 0.088 0.815 0.166 -2.374 0.108
C4 0.101 0.790 -0.323 0.025 -0.025 0.054
C5 1.396 0.519 -0.805 -0.930 -0.090 0.865
C6 1.915 1.257 -1.828 0.065 0.715 -1.135
C7 1.171 2.262 -2.438 -1.054 0.030 1.064
F8 1.653 2.990 -3.439 0.490 -0.024 -0.325
C9 -0.093 2.582 -1.958 -0.678 -0.050 -0.209
C10 -0.631 1.817 -0.912 -0.217 0.760 -0.122
C11 -1.073 -1.905 2.263 0.138 -0.976 -0.357
C12 -1.698 -0.961 3.180 0.357 -0.585 -0.455
N13 -2.213 -0.225 3.895 -0.355 0.572 0.523
H14 -0.497 -3.081 -0.031 -0.027 -0.039 0.149
H15 0.368 -1.848 -0.883 0.014 0.325 0.164
H16 1.102 -2.629 0.533 -0.407 0.160 -0.257
H17 -1.077 0.665 1.497 -0.206 0.472 0.401
H18 1.986 -0.236 -0.315 0.131 -0.061 -0.036
H19 2.885 1.075 -2.206 0.887 -0.217 -0.232
H20 -0.700 3.377 -2.424 0.578 -0.480 0.278
H21 -1.632 2.076 -0.525 0.670 -0.248 -0.261
H22 -1.868 -2.631 1.909 0.914 0.586 0.557
H23 -0.262 -2.475 2.804 -0.986 0.402 -0.418

Bond to hydrogen, length, relaxed length, force on H away from its neighbour:
C1–H14 1.094 1.090 0.027
C1–H15 1.087 1.086 -0.038
C1–H16 1.112 1.092 -0.501
C3–H17 1.066 1.085 0.624
C5–H18 1.076 1.080 0.098
C6–H19 1.057 1.081 0.934
C9–H20 1.103 1.079 -0.781
C10–H21 1.104 1.081 -0.757
C11–H22 1.133 1.093 -1.191
C11–H23 1.129 1.093 -1.111

COC(=O)C(=S)CC(C)=O

Energy above the relaxed shape: 0.254 eV

atom x y z Fx Fy Fz
C1 -1.504 -2.144 -2.131 1.029 -1.931 1.283
O2 -1.471 -0.804 -1.726 -0.107 0.863 -0.146
C3 -0.296 -0.391 -1.308 1.918 -0.645 0.959
O4 0.719 -1.088 -1.212 -1.590 0.991 -0.396
C5 -0.264 1.050 -0.856 -0.681 0.594 -0.432
S6 -1.157 2.205 -1.579 0.202 -0.381 0.070
C7 0.657 1.357 0.273 1.782 -0.813 -0.777
C8 0.324 0.565 1.508 0.653 1.043 0.073
C9 1.247 0.818 2.671 -1.080 -0.285 1.615
O10 -0.642 -0.141 1.543 -0.678 -0.805 0.271
H11 -1.187 -2.805 -1.257 -0.464 0.784 -1.131
H12 -2.504 -2.380 -2.418 -0.570 0.048 -0.150
H13 -0.808 -2.340 -2.941 0.016 0.126 -0.103
H14 0.722 2.423 0.483 -0.129 -0.063 -0.046
H15 1.703 0.999 -0.021 -1.137 0.514 0.256
H16 2.257 0.492 2.488 0.353 0.099 -0.318
H17 0.864 0.209 3.538 0.364 0.764 -0.768
H18 1.231 1.903 2.942 0.118 -0.900 -0.259

Bond to hydrogen, length, relaxed length, force on H away from its neighbour:
C1–H11 1.141 1.085 -1.450
C1–H12 1.067 1.084 0.564
C1–H13 1.086 1.086 0.064
C7–H14 1.088 1.089 -0.078
C7–H15 1.144 1.094 -1.266
C9–H16 1.077 1.091 0.355
C9–H17 1.127 1.085 -1.128
C9–H18 1.118 1.089 -0.938

COc1ccc(-c2ccco2)[nH]1

Energy above the relaxed shape: 4.593 eV

atom x y z Fx Fy Fz
C1 -1.830 0.256 3.583 -2.626 -0.162 2.896
O2 -0.705 0.147 2.844 3.226 0.849 4.913
C3 -0.823 0.101 1.605 -4.553 -0.979 -1.765
C4 -1.989 -0.132 0.909 6.816 0.665 -4.568
C5 -1.377 -0.170 -0.447 -1.853 -0.407 0.972
C6 -0.048 -0.049 -0.548 0.822 0.567 3.567
C7 1.037 -0.082 -1.530 -3.874 -0.095 0.607
C8 0.879 -0.244 -2.867 10.863 1.314 3.505
C9 2.317 -0.246 -3.322 1.935 2.936 0.852
C10 3.128 0.168 -2.112 -5.353 -2.425 -4.506
O11 2.243 0.093 -1.065 2.140 0.711 0.537
N12 0.199 0.177 0.839 10.500 0.373 -1.257
H13 -2.358 -0.742 3.598 -0.094 1.120 -0.497
H14 -2.500 1.139 3.263 0.918 -1.508 0.386
H15 -1.566 0.359 4.696 -0.025 0.310 -1.761
H16 -2.957 -0.233 1.019 -4.305 -0.307 1.281
H17 -1.913 -0.151 -1.284 -2.567 -0.414 -3.211
H18 0.092 -0.438 -3.318 -6.981 -1.631 -4.225
H19 2.802 -0.080 -4.409 -1.499 -0.813 2.677
H20 4.145 0.109 -1.971 1.786 0.114 0.683
H21 1.397 0.228 1.203 -5.279 -0.218 -1.084

Bond to hydrogen, length, relaxed length, force on H away from its neighbour:
C1–H13 1.129 1.091 -0.953
C1–H14 1.154 1.091 -1.794
C1–H15 1.149 1.085 -1.684
C4–H16 0.979 1.074 4.430
C5–H17 0.994 1.075 4.080
C8–H18 0.928 1.076 8.318
C9–H19 1.202 1.075 -3.138
C10–H20 1.028 1.073 1.853
N12–H21 1.253 1.003 -5.371

CC(=O)O/C(=C/c1ccc(C)cc1)C1CC1

Energy above the relaxed shape: 2.847 eV

atom x y z Fx Fy Fz
C1 -1.971 1.079 -4.672 0.002 -0.005 -0.020
C2 -0.941 0.851 -3.608 -0.029 0.000 -0.033
O3 0.247 0.965 -3.741 0.036 0.008 0.004
O4 -1.534 0.491 -2.445 0.038 0.019 0.110
C5 -0.672 0.148 -1.386 0.056 -0.048 0.047
C6 -0.821 0.865 -0.268 -0.376 0.219 0.431
C7 -0.094 0.703 0.996 4.317 -2.021 -5.129
C8 1.236 0.273 1.063 1.134 -0.433 -1.124
C9 1.878 0.149 2.286 0.184 -0.075 0.015
C10 1.224 0.449 3.483 1.082 -0.286 1.208
C11 1.934 0.303 4.799 0.141 -0.013 -0.012
C12 -0.093 0.894 3.414 4.456 -1.125 5.714
C13 -0.432 0.921 2.200 -14.118 4.872 -0.913
C14 0.181 -1.035 -1.626 0.014 -0.016 -0.007
C15 -0.505 -2.327 -1.990 0.019 -0.020 -0.011
C16 0.156 -2.177 -0.652 0.002 -0.010 0.029
H17 -2.731 1.769 -4.314 -0.001 0.000 0.004
H18 -2.462 0.136 -4.905 0.005 0.007 0.007
H19 -1.489 1.473 -5.560 -0.003 -0.007 0.015
H20 -1.578 1.640 -0.293 -0.006 0.018 0.073
H21 1.774 0.057 0.152 0.207 -0.069 0.001
H22 2.910 -0.176 2.313 -0.030 0.008 -0.003
H23 2.872 0.858 4.800 0.013 -0.011 0.020
H24 2.171 -0.741 5.003 0.006 -0.014 0.011
H25 1.321 0.676 5.618 -0.005 -0.007 -0.012
H26 -0.619 1.146 4.326 -0.299 0.078 -0.490
H27 -1.761 1.382 2.160 3.190 -1.105 0.066
H28 1.115 -0.839 -2.134 -0.009 0.011 0.000
H29 -1.584 -2.321 -2.014 -0.008 0.004 -0.001
H30 -0.030 -2.950 -2.733 -0.015 0.015 0.016
H31 -0.482 -2.075 0.213 0.002 -0.001 -0.012
H32 1.084 -2.699 -0.476 -0.006 0.006 -0.002

Bond to hydrogen, length, relaxed length, force on H away from its neighbour:
C1–H17 1.087 1.087 0.002
C1–H18 1.088 1.088 -0.010
C1–H19 1.084 1.084 -0.016
C6–H20 1.084 1.084 0.015
C8–H21 1.080 1.080 0.116
C9–H22 1.082 1.082 -0.031
C11–H23 1.090 1.090 0.006
C11–H24 1.090 1.090 0.017
C11–H25 1.089 1.089 -0.009
C12–H26 1.083 1.083 -0.249
C13–H27 1.407 1.082 -3.376
C14–H28 1.081 1.081 -0.006
C15–H29 1.079 1.079 0.008
C15–H30 1.080 1.080 -0.026
C16–H31 1.080 1.080 -0.011
C16–H32 1.079 1.079 -0.008